**Tautomeric equilibria (calculated, gas phase, 298.15 K, ±3 kJ/mol)**

{"tautomer_a": "C#CC1=NC(=C)NC=C1C(=O)[Si](C)(C)CC#N", "tautomer_b": "C#Cc1nc(C)ncc1C(=O)[Si](C)(C)CC#N", "delta_h_a_to_b_kj_per_mol": -85.1, "delta_g_a_to_b_kj_per_mol": -88.0, "b_at_equilibrium": ">99"}
{"tautomer_a": "C#CC1=C(C(=O)[Si](C)(C)CC#N)C=NC(=C)N1", "tautomer_b": "C#Cc1nc(C)ncc1C(=O)[Si](C)(C)CC#N", "delta_h_a_to_b_kj_per_mol": -84.5, "delta_g_a_to_b_kj_per_mol": -86.0, "b_at_equilibrium": ">99"}
{"tautomer_a": "C#CC1=NC(=C)N=CC1C(=O)[Si](C)(C)CC#N", "tautomer_b": "C#Cc1nc(C)ncc1C(=O)[Si](C)(C)CC#N", "delta_h_a_to_b_kj_per_mol": -115.1, "delta_g_a_to_b_kj_per_mol": -118.6, "b_at_equilibrium": ">99"}
{"tautomer_a": "C#Cc1nc(=C)ncc1=C(O)[Si](C)(C)CC#N", "tautomer_b": "C#Cc1nc(C)ncc1C(=O)[Si](C)(C)CC#N", "delta_h_a_to_b_kj_per_mol": -93.5, "delta_g_a_to_b_kj_per_mol": -98.4, "b_at_equilibrium": ">99"}
{"tautomer_a": "C#Cc1nc(CC(S)(C#N)CC2C=CN=NC2=O)ns1", "tautomer_b": "C#Cc1nc(CC(S)(C#N)Cc2ccnnc2O)ns1", "delta_h_a_to_b_kj_per_mol": -138.1, "delta_g_a_to_b_kj_per_mol": -136.4, "b_at_equilibrium": ">99"}
{"tautomer_a": "C#Cc1nc(CC(S)(C#N)Cc2ccn[nH]c2=O)ns1", "tautomer_b": "C#Cc1nc(CC(S)(C#N)Cc2ccnnc2O)ns1", "delta_h_a_to_b_kj_per_mol": 35.6, "delta_g_a_to_b_kj_per_mol": 35.9, "b_at_equilibrium": "<1"}
{"tautomer_a": "C#Cc1n[nH]c(N(C)CS)n1", "tautomer_b": "C#Cc1nc(N(C)CS)n[nH]1", "delta_h_a_to_b_kj_per_mol": -5.4, "delta_g_a_to_b_kj_per_mol": -5.5, "b_at_equilibrium": 90}
{"tautomer_a": "C#Cc1nnc(N(C)CS)[nH]1", "tautomer_b": "C#Cc1nc(N(C)CS)n[nH]1", "delta_h_a_to_b_kj_per_mol": -30.2, "delta_g_a_to_b_kj_per_mol": -30.6, "b_at_equilibrium": ">99"}
{"tautomer_a": "C#Cc1nc(NC(C)(C)CC2CC(=[N+]([O-])O)OCO2)cs1", "tautomer_b": "C#Cc1nc(NC(C)(C)CC2CC([N+](=O)[O-])OCO2)cs1", "delta_h_a_to_b_kj_per_mol": -73.5, "delta_g_a_to_b_kj_per_mol": -73.4, "b_at_equilibrium": ">99"}